A distorted molecule: calculated positions (Å), displacements from the relaxed shape (Å), forces (eV/Å, ±0.009) and work on the way back, half of force times distance (eV); atoms in the order of the SMILES, hydrogens last

# C=C[C@H](OC/C=C/C(F)(F)F)c1ccc(N)cc1

32
positions, displacements, forces, work
C -1.135 -3.136 -0.715 0.000 0.000 0.000 0.004 -0.020 -0.057 0.000
C -0.987 -2.484 0.435 0.000 0.000 0.000 0.177 0.023 0.232 0.000
C 0.013 -1.393 0.692 0.000 0.000 0.000 1.785 -0.914 1.967 0.000
O -0.713 -0.356 1.349 0.000 0.000 0.000 0.305 -0.318 -0.037 0.000
C 0.128 0.621 1.911 0.000 0.000 0.000 0.039 0.091 -0.021 0.000
C -0.686 1.729 2.482 0.000 0.000 0.000 -0.061 0.001 -0.015 0.000
C -2.012 1.783 2.413 0.000 0.000 0.000 0.047 0.011 0.013 0.000
C -2.794 2.917 2.974 0.000 0.000 0.000 -0.039 0.034 -0.011 0.000
F -2.031 3.846 3.559 0.000 0.000 0.000 -0.008 -0.018 -0.013 0.000
F -3.677 2.496 3.892 0.000 0.000 0.000 0.013 -0.003 -0.006 0.000
F -3.506 3.536 2.017 0.000 0.000 0.000 0.024 -0.017 0.031 0.000
C 0.716 -0.892 -0.542 0.000 0.000 0.000 0.221 -0.082 0.216 0.000
C 2.024 -1.268 -0.826 0.000 0.000 0.000 0.028 0.007 -0.071 0.000
C 2.667 -0.822 -1.975 0.000 0.000 0.000 -0.006 -0.009 0.002 0.000
C 2.010 0.028 -2.865 0.000 0.000 0.000 0.002 0.001 -0.008 0.000
N 2.670 0.539 -3.982 0.000 0.000 0.000 -0.015 -0.005 0.054 0.000
C 0.697 0.413 -2.578 0.000 0.000 0.000 0.021 0.000 -0.015 0.000
C 0.061 -0.046 -1.436 0.000 0.000 0.000 -0.088 0.006 0.043 0.000
H -1.865 -3.927 -0.810 0.000 0.000 0.000 -0.003 0.025 0.008 0.000
H -0.533 -2.901 -1.582 0.000 0.000 0.000 0.015 0.002 0.000 0.000
H -1.602 -2.735 1.292 0.000 0.000 0.000 0.006 0.009 -0.016 0.000
H 0.922 -1.856 1.529 0.151 -0.077 0.140 -2.439 1.235 -2.267 0.390
H 0.754 0.180 2.698 0.000 0.000 0.000 -0.014 -0.043 -0.014 0.000
H 0.809 1.032 1.155 0.000 0.000 0.000 -0.016 -0.020 0.020 0.000
H -0.135 2.527 2.965 0.000 0.000 0.000 0.001 -0.005 -0.003 0.000
H -2.591 1.006 1.939 0.000 0.000 0.000 -0.007 0.001 -0.003 0.000
H 2.552 -1.923 -0.144 0.000 0.000 0.000 -0.011 0.013 0.017 0.000
H 3.688 -1.121 -2.177 0.000 0.000 0.000 -0.006 0.000 0.007 0.000
H 2.061 0.825 -4.729 0.000 0.000 0.000 -0.017 0.011 -0.032 0.000
H 3.423 -0.036 -4.320 0.000 0.000 0.000 0.021 -0.013 -0.012 0.000
H 0.178 1.080 -3.255 0.000 0.000 0.000 -0.006 0.000 0.001 0.000
H -0.956 0.260 -1.225 0.000 0.000 0.000 0.024 -0.001 -0.009 0.000

Sum of the work: 0.390 eV. Energy above the relaxed shape: 0.484 eV